**Tautomers, calculated (gas phase, 298.15 K, from a machine-learned potential, ±0.3 kcal/mol)**

tautomer A: tautomer B | ΔH (A to B) (kcal/mol) | ΔG (A to B) (kcal/mol)
- CCc1cccnc1S: CCc1ccc[nH]c1=S | 0.5 | 1.1
- O=CCNCC=O: O=CCNC=CO | 5.4 | 5.0
- O=CCNCC=O: OC=CNC=CO | 9.7 | 9.8
- C[Si](C)(C)NC(=O)O: C[Si](C)(C)N=C(O)O | 20.4 | 20.3